Enthalpies of isomers of C13H14BrN4O2P (computed, gas phase, 298.15 K, from a machine-learned potential, ±0.3 kcal/mol)

isomer	ΔH relative to the lowest isomer listed (kcal/mol)
CP(C)/C(CC(=O)Nc1cc2nnccc2cc1Br)=N/O	0.0
CP(C)/C(CC(=O)Nc1cc2nnccc2cc1Br)=N\O	2.4